## Enthalpies of isomers (computed, gas phase, 298.15 K)

### C5H8O4 (±0.4 kcal/mol)

| isomer | enthalpy above the lowest of these (kcal/mol) |
| --- | --- |
| CC(=O)[C@H](O)[C@H](O)C=O | 0.0 |
| O=C[C@H](O)[C@H](O)[C@@H]1CO1 | 29.3 |

### C15H13BrO (±0.3 kcal/mol)

| isomer | enthalpy above the lowest of these (kcal/mol) |
| --- | --- |
| COc1ccc(-c2cccc(/C=C/Br)c2)cc1 | 0.0 |
| COc1ccc(-c2cccc(/C=C\Br)c2)cc1 | 0.9 |

### C13H18N4O (±0.3 kcal/mol)

| isomer | enthalpy above the lowest of these (kcal/mol) |
| --- | --- |
| C[C@H]([C@@H]1CC[C@H]2N[C@H]2C1)[C@@H]1COc2nncnc21 | 0.0 |
| C[C@H]([C@H]1CC[C@H]2N[C@H]2C1)[C@H]1COc2nncnc21 | 0.0 |
| C[C@H]([C@@H]1CC[C@H]2N[C@@H]2C1)[C@@H]1COc2nncnc21 | 35.7 |
| C[C@H]([C@H]1CC[C@H]2N[C@@H]2C1)[C@@H]1COc2nncnc21 | 37.5 |

### C5H10N2O3 (±0.5 kcal/mol)

| isomer | enthalpy above the lowest of these (kcal/mol) |
| --- | --- |
| CC(=O)NC[C@](N)(O)C=O | 0.0 |
| NC/C=N/OC(=O)CCO | 48.3 |
| CC(=O)N[C@H](C)C[N+](=O)[O-] | 54.8 |
| CO/C=C\N(C)C[N+](=O)[O-] | 103.5 |

### C21H15NS (±0.3 kcal/mol)

| isomer | enthalpy above the lowest of these (kcal/mol) |
| --- | --- |
| S/C(=C/c1cccc2cnccc12)c1cccc2ccccc12 | 0.0 |
| S/C(=C\c1cccc2cnccc12)c1cccc2ccccc12 | 0.9 |

### C6H11NO2 (±0.19 kcal/mol)

| isomer | enthalpy above the lowest of these (kcal/mol) |
| --- | --- |
| COC(=O)C/C=C/CN | 0.0 |
| COC(=O)C/C=C\CN | 1.0 |